Distorted molecules: calculated positions (Å), displacements from the relaxed shape (Å), forces (eV/Å, ±0.009) and work on the way back, half of force times distance (eV); atoms in the order of the SMILES, hydrogens last

C=C[C@@H](CN)O/C=C\CC#N:

{"atoms": ["C", "C", "C", "C", "N", "O", "C", "C", "C", "C", "N", "H", "H", "H", "H", "H", "H", "H", "H", "H", "H", "H", "H"],
 "positions": [[-0.708, -2.708, 1.026], [-0.776, -1.525, 1.218], [-0.976, -0.651, -0.121], [-2.258, -0.078, -0.007], [-2.542, 0.865, -1.078], [-0.1, 0.122, -0.347], [1.282, -0.437, -0.56], [2.261, 0.307, -0.852], [2.208, 1.88, -0.399], [3.281, 2.219, 0.466], [4.3, 2.536, 1.157], [-0.396, -3.263, 2.23], [-0.601, -3.356, 0.294], [-0.616, -0.938, 1.896], [-1.16, -1.495, -0.724], [-2.236, 0.948, 1.084], [-3.112, -0.54, 0.266], [-2.005, 1.425, -1.532], [-3.428, 1.099, -0.768], [1.3, -1.451, -1.027], [2.996, 0.015, -1.133], [1.267, 2.426, -0.028], [2.397, 2.439, -1.396]],
 "displacements": [[-0.096, 0.154, -0.184], [-0.049, 0.012, 0.011], [0.077, 0.092, -0.104], [0.087, -0.111, -0.132], [0.102, 0.144, 0.046], [-0.063, -0.123, -0.086], [0.127, -0.183, 0.12], [0.023, -0.202, -0.048], [-0.038, -0.095, 0.074], [-0.024, -0.097, -0.014], [0.15, -0.042, -0.069], [-0.007, 0.145, 0.115], [0.144, 0.082, -0.009], [-0.034, 0.03, -0.222], [-0.035, -0.1, 0.168], [0.013, 0.252, 0.091], [0.031, 0.137, -0.07], [-0.074, 0.011, -0.225], [0.097, -0.11, 0.288], [0.129, -0.141, -0.106], [-0.152, -0.037, 0.028], [-0.021, 0.161, 0.018], [-0.007, -0.137, -0.026]],
 "forces": [[2.243, -8.929, 8.368], [-2.181, 5.201, -9.137], [-7.39, -10.643, 5.605], [1.189, 8.864, 1.381], [-4.648, -6.901, 2.857], [12.51, 7.555, -2.854], [-5.904, -2.68, -1.607], [-13.287, 11.615, 7.726], [-1.038, 0.155, -3.251], [8.25, 2.391, 5.439], [-7.19, -2.26, -4.74], [-0.978, 0.783, -3.603], [-0.175, -2.428, -3.68], [1.424, 5.506, 8.263], [0.317, -1.103, -2.454], [0.397, -2.931, -1.609], [-2.131, -2.337, 0.523], [4.33, 4.245, -2.592], [-1.707, 1.944, -0.864], [-0.564, 0.516, 1.12], [15.676, -6.056, -5.942], [0.938, -1.832, -0.405], [-0.08, -0.671, 1.452]],
 "work": [[1.565], [-0.034], [1.066], [0.531], [0.668], [0.736], [0.226], [1.511], [0.108], [0.253], [0.328], [0.147], [0.096], [0.859], [0.157], [0.44], [0.211], [-0.155], [0.314], [0.132], [1.163], [0.161], [-0.027]]}

Sum of the work: 10.455 eV. Energy above the relaxed shape: 10.774 eV

C#CC/C=C\C=C\C(F)F:

{"atoms": ["C", "C", "C", "C", "C", "C", "C", "C", "F", "F", "H", "H", "H", "H", "H", "H", "H", "H"],
 "positions": [[3.699, 1.637, 0.781], [2.597, 1.645, 0.094], [1.329, 1.631, -0.636], [1.215, 0.253, -1.345], [0.256, -0.541, -1.074], [-0.926, -0.448, -0.041], [-1.735, -1.4, 0.21], [-2.832, -1.274, 1.088], [-4.039, -1.231, 0.666], [-2.763, -2.303, 2.171], [4.556, 1.638, 1.35], [0.482, 1.858, 0.048], [1.413, 2.468, -1.378], [1.931, 0.049, -2.14], [0.224, -1.483, -1.642], [-0.81, 0.411, 0.515], [-1.774, -2.4, -0.43], [-2.702, -0.389, 1.771]],
 "displacements": [[0.064, -0.025, 0.014], [-0.009, -0.007, -0.045], [-0.032, 0.016, -0.006], [0.039, -0.036, -0.03], [0.042, 0.068, -0.014], [-0.098, 0.037, 0.015], [0.03, 0.018, 0.067], [-0.025, -0.005, -0.1], [0.009, 0.055, 0.038], [0.002, 0.019, 0.12], [0.017, -0.035, 0.027], [-0.043, 0.011, 0.022], [0.018, 0.064, 0.006], [0.02, -0.004, -0.068], [0.018, 0.042, -0.004], [0.03, 0.013, -0.056], [0.034, -0.074, 0.016], [0.007, -0.037, 0.004]],
 "forces": [[-7.356, 0.04, -4.593], [6.014, 0.089, 4.221], [0.61, 0.031, -0.793], [1.841, 4.27, 0.017], [-4.748, -4.305, 1.153], [5.53, 1.343, -3.102], [-1.881, -5.677, -3.213], [1.123, 1.427, 7.172], [-2.102, -0.827, -1.702], [-0.217, 0.794, -2.201], [1.288, -0.008, 0.769], [0.607, -0.268, -0.561], [-0.399, -0.778, 0.428], [-0.076, -0.012, 0.367], [-0.074, 0.315, 0.281], [-0.656, 1.773, 1.4], [0.418, 2.185, 1.258], [0.078, -0.392, -0.902]],
 "work": [[0.268], [0.122], [0.007], [0.041], [0.254], [0.269], [0.187], [0.376], [0.065], [0.125], [-0.021], [0.021], [0.027], [0.013], [-0.005], [0.038], [0.064], [-0.006]]}

Sum of the work: 1.844 eV. Energy above the relaxed shape: 1.937 eV

C[C@@H](CF)OC(=O)CC(=O)O:

{"atoms": ["C", "C", "C", "F", "O", "C", "O", "C", "C", "O", "O", "H", "H", "H", "H", "H", "H", "H", "H", "H"],
 "positions": [[-2.247, 1.41, -0.77], [-0.762, 1.148, -0.681], [0.007, 2.295, -0.071], [-0.544, 2.645, 1.149], [-0.612, -0.038, 0.142], [0.517, -0.721, 0.007], [1.408, -0.403, -0.757], [0.535, -1.919, 0.915], [1.749, -2.842, 0.879], [1.775, -3.817, 1.577], [2.753, -2.523, 0.064], [-2.754, 0.559, -1.217], [-2.425, 2.287, -1.39], [-2.782, 1.647, 0.515], [-0.331, 0.939, -1.659], [-0.051, 3.159, -0.732], [1.049, 2.028, 0.092], [0.417, -1.571, 1.941], [-0.347, -2.525, 0.708], [2.521, -1.705, -0.416]],
 "displacements": [[0.0, 0.0, 0.0], [0.0, 0.0, 0.0], [0.0, 0.0, 0.0], [0.0, 0.0, 0.0], [0.0, 0.0, 0.0], [0.0, 0.0, 0.0], [0.0, 0.0, 0.0], [0.0, 0.0, 0.0], [0.0, 0.0, 0.0], [0.0, 0.0, 0.0], [0.0, 0.0, 0.0], [0.0, 0.0, 0.0], [0.0, 0.0, 0.0], [-0.124, 0.054, 0.297], [0.0, 0.0, 0.0], [0.0, 0.0, 0.0], [0.0, 0.0, 0.0], [0.0, 0.0, 0.0], [0.0, 0.0, 0.0], [0.0, 0.0, 0.0]],
 "forces": [[-1.365, 0.622, 3.416], [-0.223, 0.04, 0.409], [-0.006, 0.025, 0.071], [0.082, 0.005, -0.032], [0.039, -0.011, -0.036], [-0.008, 0.012, -0.007], [-0.002, 0.007, -0.006], [0.002, -0.006, 0.01], [-0.014, -0.005, 0.016], [0.007, 0.015, -0.017], [-0.005, -0.015, 0.004], [-0.12, 0.003, 0.249], [-0.107, 0.078, 0.234], [1.752, -0.779, -4.225], [-0.036, -0.008, -0.07], [-0.004, 0.011, -0.006], [-0.005, -0.003, -0.005], [0.001, -0.005, -0.014], [0.008, 0.007, 0.006], [0.002, 0.004, 0.002]],
 "work": [[0.0], [0.0], [0.0], [0.0], [0.0], [0.0], [0.0], [0.0], [0.0], [0.0], [0.0], [0.0], [0.0], [0.757], [0.0], [0.0], [0.0], [0.0], [0.0], [0.0]]}

Sum of the work: 0.757 eV. Energy above the relaxed shape: 1.020 eV

O=C[C@@H]1CCC[C@H](OO)C1:

{"atoms": ["O", "C", "C", "C", "C", "C", "C", "O", "O", "C", "H", "H", "H", "H", "H", "H", "H", "H", "H", "H", "H", "H"],
 "positions": [[1.132, -1.483, 1.981], [0.649, -0.349, 1.95], [0.777, 0.632, 0.831], [-0.392, 1.514, 0.641], [-1.536, 0.78, -0.063], [-1.145, 0.214, -1.398], [0.092, -0.683, -1.249], [-0.387, -1.817, -0.514], [0.692, -2.782, -0.446], [1.256, -0.02, -0.503], [0.068, -0.026, 2.812], [1.595, 1.267, 1.214], [-0.182, 2.398, 0.096], [-0.776, 1.846, 1.638], [-2.387, 1.481, -0.16], [-1.937, -0.068, 0.594], [-0.836, 1.044, -2.086], [-1.915, -0.319, -1.887], [0.469, -1.031, -2.223], [1.005, -2.605, 0.429], [1.626, 0.813, -1.175], [2.084, -0.705, -0.362]],
 "displacements": [[0.0, -0.002, 0.019], [0.006, 0.027, 0.023], [-0.031, 0.005, 0.018], [0.049, 0.014, -0.017], [0.031, 0.023, -0.012], [-0.044, -0.002, 0.001], [-0.019, 0.008, -0.004], [-0.002, -0.003, 0.01], [0.022, 0.014, 0.007], [0.006, -0.03, 0.009], [-0.004, -0.019, 0.013], [-0.023, -0.001, 0.027], [-0.011, 0.013, 0.019], [-0.006, -0.009, 0.002], [0.031, 0.056, 0.033], [-0.022, 0.005, 0.026], [-0.014, -0.001, -0.031], [-0.016, 0.02, 0.005], [0.006, 0.005, -0.004], [-0.022, -0.017, 0.002], [0.002, 0.009, -0.014], [0.014, -0.017, -0.01]],
 "forces": [[-0.391, 1.515, -0.097], [0.101, -1.989, -0.18], [2.207, -0.575, -0.563], [-2.289, -0.514, 1.27], [-1.571, -0.434, 1.236], [2.148, 1.098, -0.394], [0.316, -0.499, 0.102], [0.031, 0.017, -0.219], [-0.566, -0.189, -1.195], [-0.465, 1.656, -0.446], [-0.137, 0.338, 0.382], [0.078, -0.083, -0.129], [0.587, 0.82, -0.59], [0.318, -0.119, -0.647], [0.353, -0.328, -0.084], [0.651, 1.043, -0.734], [-0.287, -0.54, 0.497], [-0.914, -0.632, -0.363], [-0.263, 0.063, 0.177], [0.449, 0.263, 1.179], [-0.289, -0.797, 0.707], [-0.067, -0.113, 0.093]],
 "work": [[0.002], [0.029], [0.041], [0.07], [0.037], [0.049], [0.005], [0.001], [0.012], [0.028], [0.0], [0.003], [0.004], [0.001], [0.005], [0.014], [0.005], [0.0], [0.001], [0.006], [0.009], [0.0]]}

Sum of the work: 0.322 eV. Energy above the relaxed shape: 0.323 eV

COC1=C[C@@H]([SiH3])C1:

{"atoms": ["C", "O", "C", "C", "C", "Si", "C", "H", "H", "H", "H", "H", "H", "H", "H", "H", "H"],
 "positions": [[-2.076, -1.642, -1.283], [-0.774, -1.179, -1.642], [-0.247, -0.21, -0.847], [-0.694, 0.396, 0.244], [0.563, 1.161, 0.409], [1.614, 0.784, 1.94], [1.037, 0.424, -0.888], [-2.331, -2.372, -1.998], [-2.045, -2.049, -0.284], [-2.746, -0.767, -1.326], [-1.589, 0.373, 0.85], [0.481, 2.211, 0.289], [0.871, 1.167, 3.17], [2.903, 1.409, 1.911], [1.836, -0.675, 1.957], [1.966, -0.257, -0.801], [1.186, 1.086, -1.761]],
 "displacements": [[-0.019, -0.027, -0.003], [-0.013, -0.01, 0.011], [0.032, 0.022, -0.019], [0.013, -0.016, -0.028], [-0.041, -0.019, -0.001], [0.007, 0.017, 0.01], [-0.026, -0.004, 0.009], [0.02, -0.004, 0.004], [-0.011, -0.004, -0.006], [0.019, 0.017, -0.028], [0.019, -0.023, -0.014], [-0.035, -0.048, 0.025], [-0.027, -0.024, 0.014], [-0.025, -0.024, 0.01], [0.028, 0.021, -0.019], [0.047, -0.018, -0.016], [-0.031, 0.004, -0.007]],
 "forces": [[0.727, 1.919, 0.537], [0.858, 0.187, -0.273], [-2.658, -2.373, -0.456], [-1.263, 0.138, 1.052], [1.493, -0.314, 0.77], [-1.166, -0.639, -0.224], [3.251, 0.231, -1.045], [-0.376, -0.775, -0.727], [-0.159, -0.171, 0.329], [-0.098, -0.512, 0.099], [0.001, -0.075, -0.165], [-0.124, 1.157, -0.254], [0.145, 0.027, -0.105], [0.725, 0.536, -0.024], [-0.014, -0.065, 0.063], [-1.404, 0.961, -0.024], [0.063, -0.233, 0.446]],
 "work": [[0.034], [0.008], [0.064], [0.024], [0.028], [0.011], [0.047], [0.004], [0.0], [0.007], [-0.002], [0.029], [0.003], [0.016], [0.001], [0.041], [0.003]]}

Sum of the work: 0.317 eV. Energy above the relaxed shape: 0.314 eV

C=C[C@@H]([SiH3])O/C=C/C(=O)O:

{"atoms": ["C", "C", "C", "Si", "O", "C", "C", "C", "O", "O", "H", "H", "H", "H", "H", "H", "H", "H", "H", "H"],
 "positions": [[-0.27, 0.31, -2.466], [0.281, -0.707, -1.453], [-0.679, -0.938, -0.335], [-1.406, -2.638, -0.575], [0.315, -1.061, 0.887], [0.691, 0.02, 1.24], [0.398, 1.245, 1.062], [1.214, 2.285, 2.085], [1.859, 2.107, 2.9], [0.953, 3.515, 1.412], [-1.415, 0.888, -2.386], [0.328, 0.374, -3.307], [1.168, -0.874, -1.72], [-1.431, -0.353, -0.041], [-0.384, -3.509, -1.065], [-2.122, -2.961, 0.64], [-2.557, -2.47, -1.692], [1.315, -0.118, 2.225], [0.056, 1.659, 0.101], [1.393, 4.09, 2.008]],
 "displacements": [[-0.008, 0.034, -0.027], [0.096, -0.139, 0.058], [-0.083, 0.038, -0.032], [0.031, 0.015, 0.004], [0.063, 0.097, 0.039], [-0.051, 0.079, -0.195], [-0.15, 0.024, -0.022], [0.034, 0.033, 0.175], [-0.004, 0.032, 0.01], [0.044, 0.024, -0.027], [-0.198, 0.11, -0.055], [0.019, -0.109, 0.023], [0.024, 0.187, -0.088], [-0.071, -0.127, 0.03], [0.027, 0.135, -0.115], [0.003, 0.106, -0.017], [-0.15, 0.021, -0.015], [-0.036, 0.184, -0.07], [0.078, 0.127, -0.125], [0.035, -0.011, -0.028]],
 "forces": [[-1.89, -2.75, 5.066], [-11.792, 8.288, -2.99], [6.223, -4.55, 0.278], [-2.127, 0.536, -1.427], [-4.442, -7.595, -4.615], [4.656, 2.674, 7.955], [0.851, 6.086, -0.362], [-12.918, 1.357, -18.477], [10.634, -2.773, 14.281], [0.085, -1.404, 1.069], [3.732, -1.957, -0.221], [0.722, 0.715, -1.756], [7.016, -2.559, -0.844], [-2.366, 3.348, 0.498], [0.499, -0.704, -0.053], [-0.032, -0.496, 0.51], [1.402, -0.164, 1.164], [-0.635, 0.143, -1.58], [-0.274, 0.044, 0.958], [0.657, 1.757, 0.546]],
 "work": [[0.108], [1.229], [0.349], [0.032], [0.598], [0.789], [-0.013], [1.814], [-0.006], [0.029], [0.471], [0.052], [0.118], [0.121], [0.038], [0.031], [0.116], [-0.08], [0.068], [0.006]]}

Sum of the work: 5.869 eV. Energy above the relaxed shape: 6.155 eV